## Calculated effects of one substituent (gas phase, 298.15 K, from a machine-learned potential, ±2 kJ/mol)

### Bond dissociation enthalpy

| substituent | molecule | product | bond dissociation enthalpy (kJ/mol) |
| --- | --- | --- | --- |
| carbamoyl | C=Cc1ccc(C(N)=O)[nH]1 | C=Cc1c[c]c(C(N)=O)[nH]1 + [H] | 497.1 |
| hydroxy | C=Cc1ccc(O)[nH]1 | C=Cc1c[c]c(O)[nH]1 + [H] | 503.5 |
| acetamido | C=Cc1ccc(NC(C)=O)[nH]1 | C=Cc1c[c]c(NC(C)=O)[nH]1 + [H] | 502.3 |
| amino | C=Cc1ccc(N)[nH]1 | C=Cc1c[c]c(N)[nH]1 + [H] | 501.0 |
| methylsulfonyl | C=Cc1ccc(S(C)(=O)=O)[nH]1 | C=Cc1c[c]c(S(C)(=O)=O)[nH]1 + [H] | 505.0 |

| substituent | molecule | product | bond dissociation enthalpy (kJ/mol) |
| --- | --- | --- | --- |
| 2-thienyl | C=CCCOCc1cccs1 | C=CCCO[CH]c1cccs1 + [H] | 348.8 |
| methylthio | C=CCCOCSC | C=CCCO[CH]SC + [H] | 391.0 |
| cyanomethyl | C=CCCOCCC#N | C=CCCO[CH]CC#N + [H] | 401.6 |
| H | C=CCCOC | [CH2]OCCC=C + [H] | 402.6 |
| dimethylamino | C=CCCOCN(C)C | C=CCCO[CH]N(C)C + [H] | 391.4 |

### Oxime formation with NO

| substituent | molecule | product | reaction enthalpy (kJ/mol) |
| --- | --- | --- | --- |
| tert-butyl | CC(C)(C)C(=O)Cc1ccc(Cl)cc1 | CC(C)(C)C(Cc1ccc(Cl)cc1)=NO + O | -45.0 |
| dimethylphosphino | CP(C)C(=O)Cc1ccc(Cl)cc1 | CP(C)C(Cc1ccc(Cl)cc1)=NO + O | -48.4 |
| aminomethyl | NCC(=O)Cc1ccc(Cl)cc1 | NCC(Cc1ccc(Cl)cc1)=NO + O | -44.6 |
| vinyl | C=CC(=O)Cc1ccc(Cl)cc1 | C=CC(Cc1ccc(Cl)cc1)=NO + O | -54.9 |
| carboxy | O=C(O)C(=O)Cc1ccc(Cl)cc1 | O=C(O)C(Cc1ccc(Cl)cc1)=NO + O | -59.4 |